Reaction thermochemistry (computed, gas phase, 298.15 K, from a machine-learned potential, ±0.04 eV)

| reaction | type | heat of reaction (eV) | ΔG (eV) |
| --- | --- | --- | --- |
| CS(=O)(=O)c1nc2cccc(Cl)c2[nH]1 + hydrogen chloride (Cl) → CS(=O)(=O)c1nc2ccccc2[nH]1 + chlorine (ClCl) | reverse of the chlorination of the aromatic ring | 1.253 | 1.229 |
| CSc1ccc2nc(-c3ccc([N+](=O)[O-])cc3)[nH]c2c1 + water (O) → CSc1ccc2nc(-c3ccccc3)[nH]c2c1 + nitric acid (O[N+](=O)[O-]) | reverse of the nitration of the aromatic ring with nitric acid | 1.322 | 1.242 |
| CSc1ccc2nc(C(N)=O)[nH]c2c1 → CSc1ccc2nc(C#N)[nH]c2c1 + water (O) | reverse of the addition of water to the C≡N bond | 1.220 | 0.727 |
| CS(=O)c1ccc2nc(C(=O)O)[nH]c2c1 + water (O) → CSc1ccc2nc(C(=O)O)[nH]c2c1 + hydrogen peroxide (OO) | reverse of the oxidation of the sulfur atom with hydrogen peroxide | 2.251 | 2.174 |
| CSc1cc([N+](=O)[O-])c2nc(C(C)(C)C)[nH]c2c1 + water (O) → CSc1ccc2nc(C(C)(C)C)[nH]c2c1 + nitric acid (O[N+](=O)[O-]) | reverse of the nitration of the aromatic ring with nitric acid | 1.155 | 1.083 |
| ethane (CC) + CSc1ccc2nc(C=O)[nH]c2c1 → CSc1ccc2nc(C(C)=O)[nH]c2c1 + methane (C) | reverse of the exchange of groups with methane | -0.484 | -0.468 |